## Calculated geometry (isolated molecules, Å, at the energy minimum)

### C=CC(C=C)OC(=O)CC(=O)OC, C9H12O4

Rotational constants (GHz): 1.632, 0.393, 0.361

25
C9H12O4
C 1.2007 -3.5552 2.0877
C 0.5921 -2.8954 1.1055
C -0.1117 -1.5904 1.3166
C -1.5911 -1.7150 1.0981
C -2.2971 -1.0372 0.1978
O 0.4728 -0.6562 0.3845
C 0.6211 0.6052 0.8142
O 0.2956 1.0115 1.8969
C 1.2819 1.4547 -0.2418
C 0.2669 2.0415 -1.1919
O -0.8996 1.7518 -1.2381
O 0.8496 2.9358 -1.9989
C -0.0358 3.5433 -2.9493
H 1.2338 -3.1553 3.0924
H 1.6782 -4.5085 1.9149
H 0.5595 -3.2964 0.0996
H 0.0769 -1.2263 2.3273
H -2.0734 -2.4301 1.7544
H -3.3633 -1.1909 0.1165
H -1.8417 -0.3068 -0.4548
H 1.9866 0.8645 -0.8252
H 1.8202 2.2653 0.2422
H -0.4712 2.7863 -3.5956
H 0.5799 4.2288 -3.5189
H -0.8310 4.0750 -2.4343

### CN(C)CNC(=O)[C@H](N)B(O)O, C5H14BN3O3

Rotational constants (GHz): 1.637, 0.475, 0.449

26
C5H14BN3O3
C 1.9642 3.0663 -0.3395
N 1.1602 1.9386 0.0976
C 2.0188 0.8397 0.5117
C 0.2678 1.5298 -0.9723
N -0.7248 0.6014 -0.5010
C -0.7125 -0.7069 -0.7944
O 0.0954 -1.2414 -1.5565
C -1.7722 -1.5437 -0.0976
N -2.6613 -0.7569 0.7532
B -1.0461 -2.7392 0.6704
O 0.0598 -3.3327 0.1774
O -1.6059 -3.1527 1.8421
H 2.6054 2.8193 -1.1993
H 1.3165 3.8960 -0.6187
H 2.6042 3.3902 0.4787
H 2.6760 0.4997 -0.3015
H 2.6340 1.1631 1.3491
H 1.4142 -0.0041 0.8364
H -0.2276 2.4238 -1.3508
H 0.7965 1.0397 -1.7991
H -1.3814 0.8729 0.2171
H -2.3070 -2.0361 -0.9197
H -2.8548 -1.2528 1.6114
H -3.5440 -0.5731 0.3003
H 0.3406 -2.8606 -0.6265
H -1.1161 -3.8804 2.2316

### Nc1ccc(C[C@H](CO)c2ccc(N)cc2)cc1, C15H18N2O

Rotational constants (GHz): 0.531, 0.299, 0.215

36
C15H18N2O
N -3.0156 2.3075 3.1385
C -2.4792 1.9606 1.8926
C -2.4780 0.6334 1.4627
C -1.8915 0.2847 0.2534
C -1.2902 1.2408 -0.5638
C -0.5973 0.8571 -1.8411
C 0.9050 0.5932 -1.6373
C 1.5873 0.3796 -2.9830
O 2.9835 0.1818 -2.8632
C 1.1399 -0.5696 -0.7029
C 1.6331 -0.3693 0.5848
C 1.8071 -1.4255 1.4697
C 1.4935 -2.7289 1.0850
N 1.6055 -3.7883 1.9898
C 1.0038 -2.9437 -0.2049
C 0.8315 -1.8788 -1.0789
C -1.2966 2.5641 -0.1253
C -1.8797 2.9253 1.0821
H -3.3221 3.2645 3.1978
H -3.7345 1.6806 3.4602
H -2.9338 -0.1288 2.0817
H -1.8950 -0.7529 -0.0556
H -0.7165 1.6543 -2.5791
H -1.0604 -0.0397 -2.2596
H 1.3479 1.4826 -1.1807
H 1.1199 -0.4608 -3.5093
H 1.4603 1.2653 -3.6043
H 3.1175 -0.5227 -2.2230
H 1.8741 0.6358 0.9066
H 2.1809 -1.2382 2.4682
H 2.2878 -3.6393 2.7144
H 1.7284 -4.6882 1.5561
H 0.7528 -3.9484 -0.5205
H 0.4426 -2.0789 -2.0699
H -0.8404 3.3306 -0.7403
H -1.8719 3.9605 1.3992

### O=C[C@H]([SiH3])/C=C/CF, C5H9FOSi

Rotational constants (GHz): 2.530, 0.805, 0.656

17
C5H9FOSi
O 2.4322 -1.5253 -0.4612
C 2.3455 -0.3323 -0.2924
C 1.0660 0.3943 -0.0107
Si 0.9820 0.7431 1.8585
C -0.1576 -0.3717 -0.3918
C -1.2923 0.1791 -0.8256
C -2.4843 -0.6320 -1.1895
F -3.5626 -0.2813 -0.3792
H 3.2494 0.3021 -0.3027
H 1.1065 1.3759 -0.4902
H 0.7205 -0.5272 2.5549
H 2.2629 1.3157 2.3188
H -0.1111 1.7004 2.0917
H -0.0887 -1.4475 -0.2773
H -1.3803 1.2544 -0.9368
H -2.7962 -0.4533 -2.2182
H -2.2918 -1.6945 -1.0484